Computed enthalpies of isomers (isolated molecules, 298.15 K):

C7H12N2 (±0.8 kJ/mol):

| isomer | ΔH relative to the lowest isomer listed (kJ/mol) |
| --- | --- |
| CC#C/C=N\CN(C)C | 0.0 |
| CC#C/C=N/CN(C)C | 1.8 |

C9H15OP (±2 kJ/mol):

| isomer | ΔH relative to the lowest isomer listed (kJ/mol) |
| --- | --- |
| CC(=O)C1=CCC[C@@H]1P(C)C | 0.0 |
| CC(=O)[C@@H]1CCC=C1P(C)C | 8.1 |
| CP(C)[C@@H]1CCC=C[C@H]1C=O | 33.9 |
| CP(C)CC(=C=O)C1CCC1 | 130.2 |
| CP(C)[C@@H]1CCC=C1[C@H]1CO1 | 130.9 |

C5H5NO3 (±1.7 kJ/mol):

| isomer | ΔH relative to the lowest isomer listed (kJ/mol) |
| --- | --- |
| O=C(O)Nc1ccco1 | 0.0 |
| NC(=O)c1ccc(O)o1 | 23.3 |
| COC(=O)C(=O)CC#N | 77.6 |
| COC(=O)CC(=O)C#N | 82.1 |
| N#CCC(=O)C(=O)CO | 109.1 |
| C#CN(C(C)=O)C(=O)O | 114.0 |
| C#CCN(C=O)C(=O)O | 115.0 |
| CC#CN(C=O)C(=O)O | 125.2 |
| COCC(=O)C(=O)C#N | 202.1 |
| Cc1ccc([N+](=O)[O-])o1 | 341.0 |
| C=C/C=C/C(=O)[N+](=O)[O-] | 391.0 |
| C=C/C=C(\C=O)[N+](=O)[O-] | 412.4 |